## Computed vibrations (isolated molecules, harmonic)

### C=C[C@@H](C#N)OC/C=C\[C@H]1CO1, C9H11NO2

Frequencies (harmonic, cm-1): 45, 58, 89, 94, 119, 159, 183, 199, 247, 283, 340, 367, 377, 430, 539, 582, 613, 683, 698, 724, 799, 884, 899, 938, 947, 967, 978, 990, 1011, 1015, 1058, 1100, 1112, 1123, 1136, 1175, 1183, 1259, 1283, 1314, 1321, 1337, 1373, 1377, 1415, 1457, 1461, 1504, 1529, 1695, 1718, 2289, 3061, 3068, 3114, 3119, 3133, 3147, 3155, 3169, 3178, 3222, 3250
Zero-point energy: 5.027 eV
Entropy at 298.15 K (vibrations below 60 cm^-1 counted as 60): 459.3 J/(mol K)
Rotational constants (GHz): 1.279, 0.799, 0.683

### CN(C)c1cc2cccc(S)c2[nH]1, C10H12N2S

Frequencies (harmonic, cm-1): 43, 90, 128, 138, 147, 190, 220, 243, 260, 269, 342, 372, 400, 410, 430, 504, 529, 568, 582, 616, 694, 701, 748, 752, 792, 871, 902, 936, 940, 965, 972, 1021, 1070, 1080, 1125, 1161, 1166, 1181, 1210, 1223, 1253, 1291, 1336, 1348, 1390, 1447, 1451, 1475, 1480, 1494, 1501, 1511, 1517, 1530, 1606, 1628, 1660, 2676, 2980, 2985, 3096, 3099, 3141, 3144, 3183, 3195, 3208, 3266, 3674
Zero-point energy: 5.490 eV
Entropy at 298.15 K (vibrations below 60 cm^-1 counted as 60): 459.3 J/(mol K)
Rotational constants (GHz): 1.230, 0.482, 0.354